**Bonds broken and formed (computed, isolated molecules, 298.15 K, bond dissociation enthalpies in kcal/mol, from a machine-learned potential, ±0.6 kcal/mol)**

NCc1cccc(C(=O)CF)c1 + S (hydrogen sulfide) → O=C(CF)c1cccc(S)c1 + CN (methylamine); broken C-C in NCc1cccc(C(=O)CF)c1 95.8, S-H in S (hydrogen sulfide) 90.9; formed C-S in O=C(CF)c1cccc(S)c1 87.7, C-H in CN (methylamine) 92.7; ΔH 186.7 - 180.4 = 6.3 kcal/mol